**Computed reaction enthalpies from bond strengths (gas phase, 298.15 K, bond dissociation enthalpies in kcal/mol, machine-learned potential, ±0.6 kcal/mol)**

O=[N+]([O-])CC=CCc1ccccc1 + N (ammonia) -> NCC=CCc1ccccc1 + O=[NH+][O-]: ΔH 12.6 kcal/mol
  broken: C-N in O=[N+]([O-])CC=CCc1ccccc1 46.8, N-H in N (ammonia) 107.2
  formed: C-N in NCC=CCc1ccccc1 71.0, N-H in O=[NH+][O-] 70.4